# Bonds broken and formed (calculated, gas phase, 298.15 K, bond dissociation enthalpies in kcal/mol, from a machine-learned potential, ±0.5 kcal/mol)

CC(=O)OCC(=O)CCO + BrBr → CC(=O)OCC(=O)CC(O)Br + Br: ΔH -12.3 kcal/mol
  broken: C-H in CC(=O)OCC(=O)CCO 96.4, Br-Br in BrBr 46.0
  formed: C-Br in CC(=O)OCC(=O)CC(O)Br 67.5, H-Br in Br 87.2